Geometry (calculated, isolated molecules, Å, at the energy minimum)

31
C11H9N7O2S2
H 3.15 1.85 -0.42
N -3.49 -0.82 0.15
C 1.70 1.89 -2.59
C -1.49 2.40 1.92
C 1.99 -1.59 -0.60
C 0.69 -4.75 -0.38
C -2.21 -0.96 0.49
C 2.06 2.28 -3.67
N 0.93 -3.37 -0.39
H -2.09 3.29 2.11
C -4.04 0.36 0.43
O 0.19 3.54 2.74
S -1.63 -2.61 0.14
H 0.54 0.87 -1.33
O -0.40 -5.21 -0.18
N -0.24 2.35 2.18
H -5.08 0.48 0.18
H -0.46 -0.09 1.42
H 1.94 0.96 0.54
N 2.18 -2.88 -0.66
C 0.06 -2.33 -0.19
C -2.15 1.24 1.32
N -3.44 1.41 0.98
H 1.61 -5.31 -0.57
C -1.48 0.03 1.12
N 0.70 -1.19 -0.32
S 3.28 -0.44 -0.88
H 1.13 3.39 2.88
C 2.37 1.09 -0.45
H 2.36 2.62 -4.63
N 1.33 1.50 -1.35

Structure: C#CNCSc1nc(Sc2cc(/C=N/O)ncn2)n(C=O)n1

31
C11H9N7O2S2
N -1.33 -1.38 -0.36
N -0.07 -2.93 0.70
O 1.58 -0.47 2.57
H -3.46 -1.42 -1.21
C 3.13 0.92 -0.57
C 2.84 3.01 0.28
H -2.00 -2.37 -2.76
C -5.85 -3.40 -0.85
C -4.88 -2.82 -1.26
O 1.74 5.36 1.38
N 3.07 5.40 0.99
H -6.71 -3.91 -0.48
C 1.12 1.39 0.32
H 1.59 6.25 1.71
C 1.53 2.68 0.64
H 0.89 3.38 1.14
N 3.64 2.11 -0.33
C -0.52 -0.76 0.46
S -0.55 0.97 0.72
C 3.50 4.30 0.51
S -1.83 -4.00 -1.01
C -2.73 -3.01 -2.26
N -3.80 -2.19 -1.77
N 1.89 0.50 -0.28
H 4.54 4.33 0.20
C 1.23 -1.53 2.12
H -3.12 -3.75 -2.95
N 0.24 -1.67 1.13
C -1.02 -2.70 -0.18
H 3.77 0.20 -1.05
H 1.61 -2.51 2.42

Structure: C#CNCSc1nc(Sc2cc(/C=N\O)ncn2)n(C=O)n1